## Computed reaction enthalpies from bond strengths (gas phase, 298.15 K, bond dissociation enthalpies in kJ/mol, ±1.9 kJ/mol)

CC#CCC(=O)S + chloromethane (CCl) -> methane (C) + O=C(S)CC#CCCl; broken H-C in CC#CCC(=O)S 382.4, C-Cl in chloromethane (CCl) 349.7; formed H-C in methane (C) 438.0, C-Cl in O=C(S)CC#CCCl 289.7; ΔH 732.1 - 727.7 = 4.4 kJ/mol

CC(C)(C)CC(=O)S + water (O) -> CC(C)(C)CC(=O)O + hydrogen sulfide (S); broken C-S in CC(C)(C)CC(=O)S 308.5, O-H in water (O) 496.4; formed C-O in CC(C)(C)CC(=O)O 454.1, S-H in hydrogen sulfide (S) 380.5; ΔH 804.9 - 834.6 = -29.7 kJ/mol

CC(C)CC(=O)S + hydrogen fluoride (F) -> fluoromethane (CF) + CCCC(=O)S; broken C-C in CC(C)CC(=O)S 370.5, F-H in hydrogen fluoride (F) 570.3; formed C-F in fluoromethane (CF) 461.5, C-H in CCCC(=O)S 413.4; ΔH 940.8 - 874.9 = 65.9 kJ/mol

COCC(=O)S + chloromethane (CCl) -> methane (C) + COC(Cl)C(=O)S; broken H-C in COCC(=O)S 360.5, C-Cl in chloromethane (CCl) 349.7; formed H-C in methane (C) 438.0, C-Cl in COC(Cl)C(=O)S 295.8; ΔH 710.2 - 733.8 = -23.6 kJ/mol

CSCC(=O)S + water (O) -> O=C(O)S + dimethyl sulfide (CSC); broken C-C in CSCC(=O)S 306.2, O-H in water (O) 496.4; formed C-O in O=C(O)S 424.7, C-H in dimethyl sulfide (CSC) 391.1; ΔH 802.6 - 815.8 = -13.2 kJ/mol